Calculated conformers of O=C([C@@H]1CS[C@@H]2Cc3nccnc3N[C@@H]21)[C@]12CCCC[C@H]1CCC2 (isolated molecules, atoms numbered as in the SMILES, hydrogens last, machine-learned potential, ±0.004 eV)

| conformer | shape | energy above the lowest (eV) |
| --- | --- | --- |
| 1 | O1-C2-C3-C4 51°; O1-C2-C16-C17 -115°; C2 on C16 equatorial; C24 on C16 axial; C22 on C21 equatorial; hydrogen bond N14-H···O1 2.08 Å | 0.000 |
| 2 | O1-C2-C3-C4 55°; O1-C2-C16-C17 119°; C2 on C16 equatorial; C24 on C16 axial; C22 on C21 equatorial; hydrogen bond N14-H···O1 2.07 Å | 0.036 |
| 3 | O1-C2-C3-C4 23°; O1-C2-C16-C17 66°; C2 on C16 equatorial; C24 on C16 axial; C22 on C21 equatorial | 0.102 |
| 4 | O1-C2-C3-C4 55°; O1-C2-C16-C17 117°; hydrogen bond N14-H···O1 2.08 Å | 0.104 |
| 5 | O1-C2-C3-C4 10°; O1-C2-C16-C17 -149°; C2 on C16 equatorial; C24 on C16 axial; C22 on C21 equatorial | 0.127 |